Geometry (calculated, gas phase, Å, at the energy minimum)

36
C11H13FN6O3S2
N -3.09 -1.63 -1.46
C -1.73 1.99 0.47
H 1.00 -1.61 0.91
H 1.62 -2.38 2.41
H 0.21 1.09 0.58
C 1.08 0.65 -1.50
O 0.33 -0.74 4.24
C -3.01 -2.30 -3.52
H -0.92 1.33 2.88
H 4.22 2.18 -0.13
O 1.67 0.51 2.56
C -0.82 0.81 0.78
C -0.97 -0.45 -1.35
N -1.91 -1.64 -3.38
C -2.00 -1.24 -2.07
N 1.21 1.96 -1.65
C 3.31 1.74 -0.52
H -2.77 1.76 0.71
H 3.63 -1.81 -0.05
H -0.12 -2.46 2.04
C 0.78 -1.87 1.95
C 3.07 0.36 -0.44
O -3.78 -2.34 -2.43
H -3.38 -2.80 -4.40
H -1.66 2.23 -0.59
N 1.96 -0.19 -0.91
S 4.27 -0.68 0.29
N -1.18 -0.37 0.00
S 0.60 -0.39 2.89
H -1.42 2.87 1.03
C 2.33 2.49 -1.14
H 2.45 3.56 -1.24
H -2.06 -0.78 0.29
F -1.99 -0.33 2.52
C -0.88 0.44 2.26
N -0.03 0.04 -2.06

Structure: C[C@H](N/C(=N\c1nccc(S)n1)c1ncon1)[C@@H](F)S(C)(=O)=O

39
C14H16F3N3O3
F 0.22 -0.02 5.13
C 1.16 1.96 -2.44
O 0.60 0.83 -1.86
O 0.60 2.31 -3.71
C -0.73 1.00 -1.35
H -1.42 1.18 -2.18
H -1.28 3.62 -1.84
F 1.63 0.21 3.52
H 2.22 1.73 -2.53
H 0.15 -4.61 -0.21
O -2.23 -0.37 -0.11
C 0.21 -1.66 3.43
C -0.59 -2.59 -0.14
H -1.76 2.19 0.08
H 0.29 -3.74 -1.74
C 0.74 3.71 -3.37
N -1.20 -3.46 3.48
H -0.14 4.28 -3.67
H 0.78 -0.81 1.53
H -1.62 -2.86 -0.41
N -0.46 -2.56 4.13
C 0.37 -3.65 -0.66
C -1.16 -0.29 -0.69
H -0.45 4.30 -0.45
F 1.93 -1.32 5.01
C -0.47 3.45 -1.12
C -0.78 2.16 -0.37
H -0.05 1.98 0.42
C 0.86 3.36 -1.88
H 1.64 4.14 -3.81
C 1.00 -0.69 4.29
H 1.68 3.81 -1.33
H 0.57 -1.18 -1.26
H 1.40 -3.39 -0.40
H -1.86 -4.18 1.70
C -1.23 -3.43 2.15
C -0.53 -2.51 1.37
C 0.22 -1.58 2.05
N -0.29 -1.32 -0.76

Structure: C[C@H](NC(=O)[C@H]1CC[C@@H]2CO[C@@H]2O1)c1cnnc(C(F)(F)F)c1

36
C12H18N4O2
H 1.33 0.84 -1.26
H -2.17 1.95 -2.11
C -1.14 1.62 -2.26
C -2.17 1.35 3.61
H -1.15 1.96 -4.39
H 1.19 1.48 -3.77
C 1.34 -1.54 1.87
C 0.91 -1.10 -0.48
H 3.35 -1.20 2.48
H -2.33 -1.88 3.48
H -1.48 -0.32 -1.39
H 1.26 0.32 0.96
H 1.86 -0.81 -3.05
H 1.53 -2.54 1.50
H -1.63 0.34 -3.91
N 1.33 -0.66 0.76
C -0.67 -0.63 2.85
H 0.19 -1.33 -3.07
H 2.18 -0.12 3.27
C 0.64 0.01 -1.47
C -0.93 1.15 -3.69
O 0.75 -2.28 -0.73
H 0.62 0.28 -4.92
C 2.36 -1.14 2.92
H -0.92 0.88 -0.24
H 2.31 -1.82 3.76
N -2.72 0.13 3.77
C 0.50 0.65 -3.90
N -0.20 0.59 2.73
N -0.98 1.62 3.12
C -1.96 -0.87 3.39
O 0.02 -1.70 2.48
C -0.80 0.52 -1.26
H -2.76 2.20 3.91
H -0.50 2.49 -2.06
C 0.83 -0.46 -2.91

Structure: C[C@H](NC(=O)C1CCCCC1)Oc1cncnn1

43
C15H21N3O3S
C 1.22 5.37 -0.40
C 0.01 -5.98 1.14
H -0.81 -6.69 1.00
H -0.11 2.86 -2.41
H 3.14 5.03 0.52
O 2.03 3.42 0.90
O -2.02 2.01 0.15
H -2.46 -0.38 0.85
H -2.41 -4.85 1.69
H -3.27 0.16 -1.40
H 2.10 3.96 -1.79
C 2.17 -5.58 0.40
C 0.30 2.31 -0.38
C -0.46 -4.59 0.84
C -1.74 -4.16 1.19
C 0.32 -3.63 0.18
H -2.36 -1.20 -2.08
C 0.04 3.37 -1.45
C 2.09 4.83 0.73
H 1.83 5.33 1.67
H -0.01 3.63 1.31
H 0.08 -0.26 -0.52
C 0.72 2.89 0.97
H 0.21 5.57 -0.04
N -2.21 -2.94 0.95
C -1.91 -0.75 -0.02
O 1.05 -6.41 0.28
H -3.70 -1.51 -0.96
H 0.90 5.02 -2.50
N -0.81 0.15 -0.28
C -2.88 -0.84 -1.20
C -0.96 1.49 -0.16
H 2.43 -5.42 1.45
C 1.13 4.43 -1.61
H 0.75 2.09 1.71
H 0.34 -6.06 2.18
H -0.90 3.87 -1.21
H 1.63 6.33 -0.70
H 3.00 -6.05 -0.12
H 1.11 1.66 -0.71
N -0.14 -2.41 -0.09
C -1.37 -2.12 0.31
S 1.94 -3.96 -0.40

Structure: C[C@H](NC(=O)[C@H]1CCCCOC1)c1ncc2c(n1)SCOC2

43
C15H21N3O3S
O -4.49 -0.58 -1.24
H -1.73 -2.81 -2.04
C 6.13 2.14 2.91
H 3.44 2.56 4.64
H 0.51 2.83 -1.09
C 1.20 0.80 -0.81
H 1.77 0.07 -1.38
H -5.18 -3.73 -2.14
S 5.60 2.06 1.17
C -3.21 -0.34 -1.79
H 7.06 2.71 2.91
N 1.27 1.06 1.62
C 4.08 1.99 3.96
C -2.13 -1.02 -0.95
H 6.32 1.13 3.27
C 1.98 1.36 2.72
H -5.60 -1.28 -2.84
C -0.79 -0.48 -1.40
H -1.43 -2.94 -0.32
C 3.93 1.66 1.43
H -3.88 -2.91 -2.97
H 4.38 1.07 4.47
H 1.44 1.36 3.65
H -0.42 0.33 0.45
N -0.09 0.23 -0.49
C -4.45 -2.92 -2.04
C 3.33 1.66 2.70
H -2.31 -0.73 0.09
C -2.13 -2.54 -1.06
H -3.06 0.74 -1.76
H 2.05 2.46 -1.88
O 5.21 2.80 3.73
H -3.15 -0.66 -2.83
C -3.49 -3.22 -0.88
C 1.95 1.09 0.47
C -5.22 -1.62 -1.87
H -3.32 -4.29 -0.83
N 3.24 1.38 0.33
C 1.07 2.07 -1.64
H -6.08 -1.78 -1.22
O -0.38 -0.67 -2.54
H 0.54 1.84 -2.56
H -3.95 -2.92 0.06

Structure: C[C@H](NC(=O)[C@@H]1CCCCOC1)c1ncc2c(n1)SCOC2